## Conformers, calculated (gas phase, atoms numbered as in the SMILES, hydrogens last, ±0.004 eV)

### C=C[C@@H](OC/C=C/C(F)(F)F)C(F)(F)F

conformer  shape                                                                                     relative energy (eV)
1          C1-C2-C3-O4 122°; C2-C3-O4-C5 -76°; C3-O4-C5-C6 -82°; O4-C5-C6-C7 -9°; C6-C7-C8-F9 0°     0.000
2          C1-C2-C3-O4 123°; C2-C3-O4-C5 -74°; C3-O4-C5-C6 177°; O4-C5-C6-C7 -1°; C6-C7-C8-F9 -122°  0.002
3          C1-C2-C3-O4 -1°; C2-C3-O4-C5 -145°; C3-O4-C5-C6 81°; O4-C5-C6-C7 3°; C6-C7-C8-F9 0°       0.007
4          C1-C2-C3-O4 -6°; C2-C3-O4-C5 -86°; C3-O4-C5-C6 172°; O4-C5-C6-C7 -3°; C6-C7-C8-F9 -3°     0.011
5          C1-C2-C3-O4 122°; C2-C3-O4-C5 -69°; C3-O4-C5-C6 -66°; O4-C5-C6-C7 126°; C6-C7-C8-F9 122°  0.022

### C=C[C@@H](OC/C=C\C(F)(F)F)C(F)(F)F

conformer  shape                                                                                       relative energy (eV)
1          C1-C2-C3-O4 120°; C2-C3-O4-C5 -85°; C3-O4-C5-C6 -78°; O4-C5-C6-C7 133°; C6-C7-C8-F9 175°    0.000
2          C1-C2-C3-O4 -5°; C2-C3-O4-C5 -89°; C3-O4-C5-C6 -75°; O4-C5-C6-C7 128°; C6-C7-C8-F9 178°     0.021
3          C1-C2-C3-O4 122°; C2-C3-O4-C5 -70°; C3-O4-C5-C6 -175°; O4-C5-C6-C7 178°; C6-C7-C8-F9 3°     0.030
4          C1-C2-C3-O4 122°; C2-C3-O4-C5 -73°; C3-O4-C5-C6 -179°; O4-C5-C6-C7 -156°; C6-C7-C8-F9 -37°  0.032
5          C1-C2-C3-O4 130°; C2-C3-O4-C5 -138°; C3-O4-C5-C6 74°; O4-C5-C6-C7 -129°; C6-C7-C8-F9 63°    0.047

### C=C[C@@H](OC=N)[N+](=O)[O-]

conformer  shape                                                                   relative energy (eV)
1          C1-C2-C3-O4 2°; C2-C3-O4-C5 -168°; C3-O4-C5-N6 1°; C2-C3-N7-O8 -106°    0.000
2          C1-C2-C3-O4 -123°; C2-C3-O4-C5 -169°; C3-O4-C5-N6 0°; C2-C3-N7-O8 82°   0.053
3          C1-C2-C3-O4 103°; C2-C3-O4-C5 64°; C3-O4-C5-N6 0°; C2-C3-N7-O8 28°      0.159
4          C1-C2-C3-O4 134°; C2-C3-O4-C5 -172°; C3-O4-C5-N6 -2°; C2-C3-N7-O8 -80°  0.200

15
C=C[C@@H](OC=N)[N+](=O)[O-] conformer 1, 0.000 eV
C -0.764 -2.032 1.153
C -1.062 -1.289 0.093
C -0.394 0.009 -0.222
O 0.593 0.297 0.707
C 1.086 1.560 0.664
N 0.657 2.421 -0.148
N 0.228 -0.123 -1.617
O 1.431 -0.237 -1.711
O -0.579 -0.135 -2.531
H -1.287 -2.959 1.333
H -0.002 -1.732 1.856
H -1.822 -1.584 -0.617
H -1.094 0.832 -0.343
H 1.864 1.671 1.411
H 1.143 3.301 -0.027

15
C=C[C@@H](OC=N)[N+](=O)[O-] conformer 2, 0.053 eV
C -2.529 0.218 -0.223
C -1.532 -0.225 0.535
C -0.083 0.091 0.343
O 0.603 -1.118 0.212
C 1.954 -1.029 0.266
N 2.547 0.070 0.432
N 0.106 0.937 -0.904
O -0.108 2.128 -0.756
O 0.400 0.380 -1.942
H -2.368 0.874 -1.066
H -3.546 -0.069 -0.004
H -1.719 -0.880 1.375
H 0.337 0.702 1.139
H 2.389 -2.016 0.145
H 3.551 -0.063 0.447

15
C=C[C@@H](OC=N)[N+](=O)[O-] conformer 3, 0.159 eV
C 2.051 0.021 1.287
C 1.128 0.255 0.358
C 0.042 -0.739 0.115
O -1.219 -0.420 0.638
C -1.844 0.677 0.154
N -1.341 1.416 -0.733
N -0.089 -1.059 -1.377
O 0.925 -0.937 -2.039
O -1.160 -1.475 -1.769
H 2.829 0.741 1.494
H 2.053 -0.894 1.865
H 1.114 1.158 -0.230
H 0.293 -1.698 0.561
H -2.808 0.782 0.641
H -1.974 2.171 -0.967

15
C=C[C@@H](OC=N)[N+](=O)[O-] conformer 4, 0.200 eV
C 0.380 -1.710 1.837
C -0.106 -0.532 1.456
C -0.012 -0.063 0.047
O -1.238 0.447 -0.349
C -1.374 0.776 -1.675
N -0.534 0.725 -2.609
N 1.046 1.050 -0.009
O 0.713 2.160 0.353
O 2.157 0.708 -0.383
H 0.318 -2.029 2.866
H 0.852 -2.379 1.132
H -0.578 0.153 2.146
H 0.372 -0.827 -0.626
H -2.387 1.116 -1.843
H 0.393 0.404 -2.343

### CN(c1cc[nH]c1)c1ccc2cncnc2c1

conformer  shape                               relative energy (eV)
1          C1-N2-C3-C4 88°; C1-N2-C8-C9 -177°  0.000
2          C1-N2-C3-C4 -76°; C1-N2-C8-C9 176°  0.008
3          C1-N2-C3-C4 79°; C1-N2-C8-C9 11°    0.055
4          C1-N2-C3-C4 -164°; C1-N2-C8-C9 52°  0.097

### O=C(O)CC(=O)CCC(=O)Cc1ccccc1

conformer  shape                                                                                                                        relative energy (eV)
1          O1-C2-O3-H18 175°; O1-C2-C4-C5 -162°; C2-C4-C5-O6 -19°; C4-C5-C7-C8 147°; C5-C7-C8-C9 -62°; hydrogen bond O3-H···O6 1.74 Å   0.000
2          O1-C2-O3-H18 -3°; O1-C2-C4-C5 101°; C2-C4-C5-O6 -11°; C4-C5-C7-C8 152°; C5-C7-C8-C9 -64°                                     0.063
3          O1-C2-O3-H18 -173°; O1-C2-C4-C5 150°; C2-C4-C5-O6 133°; C4-C5-C7-C8 156°; C5-C7-C8-C9 -62°; hydrogen bond O3-H···O10 1.82 Å  0.079
4          O1-C2-O3-H18 0°; O1-C2-C4-C5 121°; C2-C4-C5-O6 -111°; C4-C5-C7-C8 142°; C5-C7-C8-C9 -62°                                     0.088
5          O1-C2-O3-H18 0°; O1-C2-C4-C5 -127°; C2-C4-C5-O6 106°; C4-C5-C7-C8 -140°; C5-C7-C8-C9 61°                                     0.090

### CC(C)[C@@H]1C[C@@H](C)OC1=O

conformer  shape              relative energy (eV)
1          C1-C2-C4-C5 59°    0.000
2          C1-C2-C4-C5 -175°  0.026
3          C1-C2-C4-C5 -165°  0.032